# Conformers (computed, isolated molecules, atoms numbered as in the SMILES, hydrogens last, ±0.1 kcal/mol)

## CN(C)[C@@]1(OC(=O)O)C[C@@H](CCO)[C@H]2C[C@H]2C1

conformer	shape	ΔE (kcal/mol)
1	C1-N2-C4-O5 71°; N2-C4-O5-C6 166°; C4-O5-C6-O7 -2°; O5-C6-O8-H24 179°; C9-C10-C11-C12 -60°; hydrogen bond O13-H···O7 2.19 Å	0.00
2	C1-N2-C4-O5 96°; N2-C4-O5-C6 -69°; C4-O5-C6-O7 2°; O5-C6-O8-H24 -180°; C9-C10-C11-C12 -175°	0.23
3	C1-N2-C4-O5 66°; N2-C4-O5-C6 66°; C4-O5-C6-O7 14°; O5-C6-O8-H24 -177°; C9-C10-C11-C12 -176°	0.35
4	C1-N2-C4-O5 -94°; N2-C4-O5-C6 72°; C4-O5-C6-O7 0°; O5-C6-O8-H24 180°; C9-C10-C11-C12 -173°	0.41
5	C1-N2-C4-O5 46°; N2-C4-O5-C6 74°; C4-O5-C6-O7 0°; O5-C6-O8-H24 -180°; C9-C10-C11-C12 -63°	0.62

## CN(C)[C@@]1(OC(F)(F)F)[C@@H](CO)OC[C@H](O)[C@@]1(F)S

conformer	shape	ΔE (kcal/mol)
1	C1-N2-C4-O5 28°; N2-C4-O5-C6 -164°; C4-O5-C6-F7 -49°; C4-C10-C11-O12 -167°; C10-C11-O12-H29 -58°; N2 on C4 axial; O5 on C4 equatorial; C11 on C10 equatorial; O16 on C15 equatorial; F18 on C17 axial; S19 on C17 equatorial	0.00
2	C1-N2-C4-O5 -47°; N2-C4-O5-C6 -50°; C4-O5-C6-F7 129°; C4-C10-C11-O12 -66°; C10-C11-O12-H29 64°; N2 on C4 equatorial; O5 on C4 axial; C11 on C10 axial; O16 on C15 axial; F18 on C17 equatorial; S19 on C17 axial; hydrogen bond O12-H···N2 2.18 Å; hydrogen bond O16-H···O5 2.19 Å	0.06
3	C1-N2-C4-O5 -70°; N2-C4-O5-C6 99°; C4-O5-C6-F7 -46°; C4-C10-C11-O12 80°; C10-C11-O12-H29 -68°; N2 on C4 equatorial; O5 on C4 axial; C11 on C10 axial; O16 on C15 axial; F18 on C17 equatorial; S19 on C17 axial	1.04
4	C1-N2-C4-O5 -70°; N2-C4-O5-C6 -31°; C4-O5-C6-F7 -57°; C4-C10-C11-O12 -144°; C10-C11-O12-H29 -169°; N2 on C4 equatorial; O5 on C4 axial; C11 on C10 axial; O16 on C15 axial; F18 on C17 equatorial; S19 on C17 axial	1.58
5	C1-N2-C4-O5 24°; N2-C4-O5-C6 -178°; C4-O5-C6-F7 -37°; C4-C10-C11-O12 -34°; C10-C11-O12-H29 -165°; N2 on C4 axial; O5 on C4 equatorial; C11 on C10 equatorial; O16 on C15 equatorial; F18 on C17 axial; S19 on C17 equatorial	4.29

## CN(C)[C@@]1(OC(F)(F)F)[C@H](CO)OC[C@@H](O)[C@@]1(F)S

conformer	shape	ΔE (kcal/mol)
1	C1-N2-C4-O5 70°; N2-C4-O5-C6 24°; C4-O5-C6-F7 40°; C4-C10-C11-O12 64°; C10-C11-O12-H29 -73°; N2 on C4 equatorial; O5 on C4 axial; C11 on C10 equatorial; O16 on C15 equatorial; F18 on C17 equatorial; S19 on C17 axial	0.00
2	C1-N2-C4-O5 -81°; N2-C4-O5-C6 -176°; C4-O5-C6-F7 -51°; C4-C10-C11-O12 133°; C10-C11-O12-H29 167°; N2 on C4 equatorial; O5 on C4 axial; C11 on C10 equatorial; O16 on C15 equatorial; F18 on C17 equatorial; S19 on C17 axial	2.30
3	C1-N2-C4-O5 84°; N2-C4-O5-C6 -60°; C4-O5-C6-F7 -92°; C4-C10-C11-O12 165°; C10-C11-O12-H29 53°	4.83
4	C1-N2-C4-O5 41°; N2-C4-O5-C6 -129°; C4-O5-C6-F7 169°; C4-C10-C11-O12 169°; C10-C11-O12-H29 -178°; N2 on C4 axial; O5 on C4 equatorial; C11 on C10 axial; O16 on C15 axial; F18 on C17 axial; S19 on C17 equatorial; hydrogen bond O16-H···N2 1.96 Å	5.37
5	C1-N2-C4-O5 -149°; N2-C4-O5-C6 46°; C4-O5-C6-F7 -82°; C4-C10-C11-O12 172°; C10-C11-O12-H29 48°; N2 on C4 axial; O5 on C4 equatorial; C11 on C10 axial; O16 on C15 axial; F18 on C17 axial; S19 on C17 equatorial	6.39

## CN(C)[C@@]1(OC(F)(F)F)[C@H](CO)OC[C@@H](O)[C@]1(F)S

conformer	shape	ΔE (kcal/mol)
1	C1-N2-C4-O5 45°; N2-C4-O5-C6 57°; C4-O5-C6-F7 51°; C4-C10-C11-O12 152°; C10-C11-O12-H29 171°; N2 on C4 axial; O5 on C4 equatorial; C11 on C10 axial; O16 on C15 axial; F18 on C17 equatorial; S19 on C17 axial; hydrogen bond O16-H···N2 1.97 Å	0.00
2	C1-N2-C4-O5 -179°; N2-C4-O5-C6 67°; C4-O5-C6-F7 -155°; C4-C10-C11-O12 167°; C10-C11-O12-H29 62°; N2 on C4 equatorial; O5 on C4 axial; C11 on C10 equatorial; O16 on C15 equatorial; F18 on C17 axial; S19 on C17 equatorial	0.06
3	C1-N2-C4-O5 53°; N2-C4-O5-C6 47°; C4-O5-C6-F7 -85°; C4-C10-C11-O12 174°; C10-C11-O12-H29 46°; N2 on C4 axial; O5 on C4 equatorial; C11 on C10 axial; O16 on C15 axial; F18 on C17 equatorial; S19 on C17 axial; hydrogen bond O12-H···O13 2.26 Å	0.69
4	C1-N2-C4-O5 -47°; N2-C4-O5-C6 -55°; C4-O5-C6-F7 153°; C4-C10-C11-O12 -178°; C10-C11-O12-H29 51°; N2 on C4 equatorial; O5 on C4 axial; C11 on C10 equatorial; O16 on C15 equatorial; F18 on C17 axial; S19 on C17 equatorial	3.64
5	C1-N2-C4-O5 -29°; N2-C4-O5-C6 98°; C4-O5-C6-F7 76°; C4-C10-C11-O12 160°; C10-C11-O12-H29 62°; N2 on C4 equatorial; O5 on C4 axial; C11 on C10 equatorial; O16 on C15 equatorial; F18 on C17 axial; S19 on C17 equatorial	4.33